Computed reaction energies (gas phase, 298.15 K, ±3 kJ/mol)

| reaction | ΔH (kJ/mol) | ΔG (kJ/mol) |
| --- | --- | --- |
| CNC(=O)C(N)[Si](C)(C)C + ClCl -> CNC(=O)C(N)[Si](C)(C)CCl + Cl | -110 | -106 |